**Computed isomers (gas phase, 298.15 K)**

C10H12O3S (±0.2 kcal/mol)

isomer,ΔH relative to the lowest isomer listed (kcal/mol)
C/C(=C\S(C)(=O)=O)Oc1ccccc1,0.0
C/C(=C/S(C)(=O)=O)Oc1ccccc1,1.7

C14H23N3O6 (±1 kcal/mol)

isomer,ΔH relative to the lowest isomer listed (kcal/mol)
COC(=O)COC(=O)C(=O)[C@]12CNC[C@H]1[C@](O)(CCN)CNC2,0.0
COC(=O)[C@]1(OC)C[C@H]1OCC(=O)N[C@H]1C[C@@H](C(N)=O)CCN1,4.8

C12H10BN5O2 (±0.3 kcal/mol)

isomer,ΔH relative to the lowest isomer listed (kcal/mol)
OB(O)c1ncnn1/C=C/c1ncnc2ccccc12,0.0
OB(O)c1ncnn1/C=C\c1ncnc2ccccc12,5.3